# Bonds broken and formed, calculated (isolated molecules, 298.15 K, bond dissociation enthalpies in kJ/mol, ±2 kJ/mol)

COc1cnc(Cl)cn1 + water, O -> methyl hydroperoxide, COO + Clc1cnccn1: ΔH 295 kJ/mol
  broken: O-C in COc1cnc(Cl)cn1 439, O-H in water, O 496
  formed: O-O in methyl hydroperoxide, COO 184, C-H in Clc1cnccn1 456

COc1cnc(O)cn1 + hydrogen sulfide, S -> Oc1cnc(S)cn1 + methanol, CO: ΔH 18 kJ/mol
  broken: C-O in COc1cnc(O)cn1 433, S-H in hydrogen sulfide, S 380
  formed: C-S in Oc1cnc(S)cn1 357, O-H in methanol, CO 438